**Bonds broken and formed (calculated, isolated molecules, 298.15 K, bond dissociation enthalpies in kcal/mol, ±0.5 kcal/mol)**

CS(=O)(=O)CC(=O)CC=O + F -> O=CCC(=O)F + CS(C)(=O)=O: ΔH -1.9 kcal/mol
  broken: C-C in CS(=O)(=O)CC(=O)CC=O 87.0, F-H in F 136.3
  formed: C-F in O=CCC(=O)F 120.6, C-H in CS(C)(=O)=O 104.6

CS(=O)(=O)CC(=O)CCN + Br -> CS(=O)(=O)CBr + NCCC=O: ΔH 15.6 kcal/mol
  broken: C-C in CS(=O)(=O)CC(=O)CCN 86.9, Br-H in Br 87.2
  formed: C-Br in CS(=O)(=O)CBr 68.9, C-H in NCCC=O 89.6